Geometry and vibrations (calculated, isolated molecules, Å, at the energy minimum)

**CSc1ccoc1CN, C6H9NOS**

Frequencies (harmonic, cm-1): 34, 51, 128, 144, 159, 204, 277, 299, 361, 455, 483, 627, 656, 726, 735, 762, 868, 872, 897, 913, 975, 994, 1025, 1067, 1102, 1159, 1184, 1223, 1270, 1354, 1371, 1394, 1416, 1473, 1482, 1490, 1553, 1620, 1667, 3048, 3062, 3119, 3144, 3147, 3262, 3290, 3498, 3584
Zero-point energy: 91.0 kcal/mol
Entropy at 298.15 K (vibrations below 60 cm^-1 counted as 60): 410.8 J/(mol K)
Rotational constants (GHz): 1.892, 1.114, 0.788

18
CSc1ccoc1CN
H -1.83 -1.68 -1.48
H 1.03 1.24 1.43
C -1.07 -0.92 -1.35
O 0.51 0.59 -1.77
C -0.35 -0.32 -2.32
H -0.75 -3.02 1.07
H -0.32 -0.41 -3.39
C 0.33 0.56 -0.42
H -0.16 3.07 0.49
N 0.80 2.92 0.22
H -0.75 -2.61 2.80
C -0.43 -2.28 1.81
C -0.63 -0.35 -0.11
H 2.20 1.39 0.12
S -1.23 -0.69 1.50
H 0.65 -2.18 1.79
C 1.15 1.51 0.38
H 0.87 3.18 -0.76

**C=CC[C@@H]1CC[C@@H](F)C1=O, C8H11FO**

Frequencies (harmonic, cm-1): 35, 68, 86, 157, 206, 251, 271, 361, 394, 466, 490, 522, 564, 667, 721, 776, 856, 897, 919, 941, 946, 967, 996, 1029, 1051, 1081, 1142, 1161, 1178, 1193, 1200, 1260, 1283, 1318, 1322, 1327, 1334, 1345, 1371, 1395, 1459, 1485, 1503, 1514, 1694, 1816, 3021, 3030, 3044, 3053, 3060, 3090, 3117, 3133, 3140, 3148, 3236
Zero-point energy: 110.2 kcal/mol
Entropy at 298.15 K (vibrations below 60 cm^-1 counted as 60): 410.2 J/(mol K)
Rotational constants (GHz): 2.278, 0.879, 0.771

21
C=CC[C@@H]1CC[C@@H](F)C1=O
C -0.09 0.71 0.64
H -2.15 1.22 0.48
C 1.24 0.52 -0.10
H 1.74 1.46 -0.30
C 1.02 -1.41 1.27
C -1.62 0.18 -2.52
H 2.91 -0.86 0.33
C 2.05 -0.40 0.82
C -0.26 -0.59 1.42
H -1.13 2.02 -0.71
C -1.31 1.07 -0.20
H 2.40 0.15 1.70
C -1.66 0.01 -1.20
H 0.84 -2.16 0.50
H 0.04 1.48 1.41
H -1.96 -0.95 -0.80
H -1.34 1.13 -2.96
F 1.34 -2.07 2.43
H 1.05 0.02 -1.06
O -1.23 -0.92 2.06
H -1.89 -0.62 -3.20

**C=CC[C@@H]1CC[C@H](F)C1=O, C8H11FO**

Frequencies (harmonic, cm-1): 40, 78, 89, 161, 187, 265, 281, 347, 398, 433, 488, 581, 600, 658, 674, 822, 837, 886, 932, 939, 962, 980, 1009, 1020, 1060, 1066, 1107, 1152, 1181, 1196, 1219, 1249, 1264, 1314, 1320, 1328, 1342, 1345, 1357, 1394, 1459, 1492, 1502, 1514, 1694, 1816, 3030, 3034, 3054, 3060, 3067, 3087, 3116, 3133, 3139, 3146, 3235
Zero-point energy: 110.3 kcal/mol
Entropy at 298.15 K (vibrations below 60 cm^-1 counted as 60): 409.0 J/(mol K)
Rotational constants (GHz): 2.558, 0.804, 0.692

21
C=CC[C@@H]1CC[C@H](F)C1=O
H -2.82 -2.66 1.33
C 0.21 -0.96 0.99
H -0.15 1.09 1.53
F 2.67 1.33 -1.85
C 1.57 0.99 0.25
H -1.44 -1.00 2.45
C 0.30 0.85 -1.76
H 0.48 -1.54 0.11
C -1.11 -1.44 1.52
C 1.51 1.55 -1.17
H 0.99 -1.11 1.73
H -1.14 1.84 -0.49
H -1.50 0.14 -0.72
C -1.87 -2.35 0.91
C 0.17 0.54 0.65
H 0.58 -0.17 -2.03
O 2.57 0.88 0.91
H -0.09 1.35 -2.65
H -1.57 -2.81 -0.02
C -0.69 0.86 -0.59
H 1.34 2.63 -1.11

**C=C[C@@H](NC(C)=O)OC/C=C\COC, C10H17NO3**

Frequencies (harmonic, cm-1): 12, 31, 48, 62, 70, 86, 96, 103, 125, 161, 196, 200, 224, 282, 324, 340, 354, 399, 418, 471, 528, 569, 607, 609, 649, 663, 713, 783, 881, 936, 944, 952, 980, 985, 997, 1006, 1013, 1026, 1047, 1060, 1089, 1131, 1145, 1153, 1185, 1206, 1222, 1263, 1279, 1293, 1311, 1331, 1343, 1372, 1398, 1405, 1419, 1443, 1475, 1476, 1481, 1493, 1495, 1498, 1510, 1521, 1562, 1699, 1701, 1739, 3007, 3008, 3021, 3046, 3053, 3054, 3072, 3124, 3134, 3136, 3148, 3149, 3156, 3166, 3178, 3244, 3540
Zero-point energy: 165.6 kcal/mol
Entropy at 298.15 K (vibrations below 60 cm^-1 counted as 60): 548.4 J/(mol K)
Rotational constants (GHz): 0.854, 0.496, 0.382

31
C=C[C@@H](NC(C)=O)OC/C=C\COC
H -0.90 -2.66 -2.55
H -3.03 -1.77 -2.11
H -2.29 -2.21 0.83
H -0.04 0.58 0.87
O 0.35 0.17 -1.50
C 1.26 0.11 3.03
H -3.54 0.01 -0.64
H 2.63 3.85 -1.65
C -2.46 -0.10 -0.76
H 0.19 0.32 3.07
C 1.34 0.78 -0.70
O -1.86 -0.20 0.53
C 1.85 0.34 1.66
O 3.05 0.27 1.45
H -1.93 -1.23 2.27
H 3.52 2.26 -1.33
H 1.78 0.73 3.75
C 1.43 2.21 -1.11
C -2.43 -1.24 1.30
C 2.59 2.81 -1.39
H 0.49 2.75 -1.15
H 2.31 0.29 -0.81
C -0.96 -1.78 -1.92
H 1.17 -1.66 -1.97
C -2.17 -1.28 -1.65
N 0.95 0.64 0.69
C 0.34 -1.25 -1.40
H 1.43 -0.93 3.31
H 0.48 -1.54 -0.35
H -3.50 -1.07 1.46
H -2.06 0.81 -1.20

**Nc1ccc(/C=C(/O)CBr)cc1, C9H10BrNO**

Frequencies (harmonic, cm-1): 42, 53, 78, 135, 154, 209, 285, 313, 334, 364, 389, 413, 421, 470, 507, 528, 582, 633, 653, 691, 730, 812, 822, 836, 849, 866, 903, 924, 960, 984, 1033, 1093, 1141, 1147, 1203, 1210, 1228, 1247, 1291, 1309, 1330, 1360, 1434, 1465, 1487, 1559, 1624, 1657, 1674, 1709, 3117, 3125, 3167, 3172, 3184, 3190, 3197, 3565, 3668, 3829
Zero-point energy: 109.2 kcal/mol
Entropy at 298.15 K (vibrations below 60 cm^-1 counted as 60): 454.8 J/(mol K)
Rotational constants (GHz): 1.296, 0.322, 0.264

22
Nc1ccc(/C=C(/O)CBr)cc1
H 0.22 -0.59 1.64
H -2.03 2.27 -1.69
H 1.91 -3.35 -0.35
H -3.85 1.64 1.35
C -1.54 1.63 -0.96
O 3.63 -1.58 -0.58
C 2.32 -1.27 -0.32
C 0.41 0.37 -0.28
H 0.27 1.51 -2.09
C -0.27 0.01 0.89
N -3.56 1.63 0.39
H -2.08 0.14 2.02
C -2.23 1.25 0.19
H 2.43 0.67 -1.05
H 4.09 -0.78 -0.84
H 0.52 -2.33 0.13
C -0.24 1.20 -1.19
C 1.79 -0.07 -0.56
C 1.59 -2.46 0.18
C -1.57 0.44 1.11
Br 2.01 -2.82 2.07
H -3.82 2.49 -0.08

**Nc1ccc(/C=C(\O)CBr)cc1, C9H10BrNO**

Frequencies (harmonic, cm-1): 34, 45, 77, 117, 175, 213, 280, 287, 292, 384, 386, 402, 416, 474, 502, 560, 616, 634, 650, 685, 737, 809, 822, 838, 859, 864, 908, 927, 956, 980, 1033, 1094, 1144, 1150, 1192, 1204, 1234, 1242, 1309, 1326, 1345, 1364, 1412, 1468, 1479, 1557, 1623, 1655, 1672, 1731, 3101, 3165, 3172, 3172, 3182, 3191, 3239, 3568, 3670, 3765
Zero-point energy: 109.2 kcal/mol
Entropy at 298.15 K (vibrations below 60 cm^-1 counted as 60): 455.8 J/(mol K)
Rotational constants (GHz): 2.639, 0.211, 0.203

22
Nc1ccc(/C=C(\O)CBr)cc1
C -2.48 1.22 -0.64
C 3.29 -1.87 0.73
C 2.05 -1.05 0.83
C -1.83 0.65 -1.73
H 3.28 -2.71 1.41
Br 4.86 -0.82 1.31
H -0.28 0.31 1.78
C -1.90 1.08 0.63
C -0.03 -0.16 -0.30
H -2.26 0.73 -2.72
H -0.14 -0.46 -2.43
H -3.86 2.24 -1.71
H -3.92 2.53 -0.07
O 1.77 -0.56 2.07
C -0.63 -0.03 -1.56
H 3.48 -2.18 -0.28
H -2.40 1.50 1.49
C 1.24 -0.87 -0.22
C -0.70 0.40 0.79
N -3.71 1.85 -0.79
H 1.58 -1.33 -1.14
H 2.59 -0.47 2.56